Calculated positions (Å) and forces (kJ/mol/Å, ±0.9), one bond to hydrogen stretched or pressed. Atoms in the order of the SMILES, hydrogens last

molecule	bond	relaxed length (Å)	length (Å)	force on H, away from its neighbour (kJ/mol/Å)	energy above the relaxed shape (kJ/mol)
O=CN(CCl)CCCl	C4–H10	1.085	0.955	636.1	36.5
CN(C)[C@@](O)(C#N)C[Si](C)(C)C	C3–H17	1.088	1.000	361.8	14.5
CS[C@@H](O)C(=O)CC(C)=O	C9–H20	1.091	1.201	-257.7	15.7
COC(=O)C/C(=N\O)NC(C)=O	N9–H19	1.007	1.207	-479.6	59.0
N#Cc1ccc(COC(=N)CCO)cc1	C12–H23	1.094	0.964	590.3	33.9
Nc1ccc(CC(=O)/C=C/[N+](=O)[O-])cc1	C9–H22	1.081	1.405	-471.5	102.3

**O=CN(CCl)CCCl**

15
positions, forces
O -1.236 1.145 -1.752 2.0 -1.7 0.7
C -0.593 0.125 -1.635 2.1 -3.0 -0.5
N -0.136 -0.352 -0.441 -6.1 10.1 13.1
C 0.527 -1.599 -0.370 -229.6 151.6 549.7
Cl -0.589 -2.955 0.079 -2.0 -3.4 2.0
C -0.527 0.335 0.777 0.9 1.3 -3.5
C 0.323 1.557 1.048 -1.3 -2.8 0.7
Cl 2.036 1.107 1.293 -0.2 0.3 0.7
H -0.302 -0.506 -2.487 -1.0 0.3 -0.5
H 0.895 -1.826 -1.221 240.9 -156.8 -567.5
H 1.298 -1.588 0.391 -5.5 2.6 4.9
H -1.563 0.659 0.672 -1.1 1.0 0.5
H -0.464 -0.373 1.601 0.5 -1.2 0.9
H 0.288 2.245 0.211 0.5 1.2 -1.6
H -0.007 2.057 1.953 0.1 0.8 0.3

**CN(C)[C@@](O)(C#N)C[Si](C)(C)C**

30
positions, forces
C 3.449 0.469 0.017 0.5 1.4 -3.4
N 2.165 0.612 -0.671 -4.7 -6.6 5.2
C 2.016 1.986 -1.138 -279.0 -74.6 183.8
C 1.050 0.134 0.131 -1.5 0.6 -0.2
O 1.247 -1.242 0.390 -0.3 0.6 1.8
C 1.047 0.797 1.471 0.5 4.3 6.9
N 1.083 1.420 2.446 -0.4 -4.5 -6.6
C -0.298 0.380 -0.543 1.4 -1.6 1.5
Si -1.754 -0.651 0.101 0.3 -0.1 1.6
C -1.671 -2.385 -0.588 -1.2 -0.5 1.0
C -1.801 -0.699 1.963 -2.7 -0.1 -0.1
C -3.287 0.191 -0.558 0.6 1.4 -0.1
H 4.245 0.637 -0.706 -0.5 -0.2 1.2
H 3.545 -0.534 0.420 -0.1 0.3 -0.6
H 3.559 1.190 0.836 -0.1 0.2 0.7
H 1.146 2.086 -1.778 -4.5 -1.1 3.6
H 2.828 2.219 -1.674 294.5 83.1 -193.0
H 1.936 2.700 -0.307 -5.9 -2.1 1.9
H 1.435 -1.634 -0.469 0.6 -1.1 -2.0
H -0.174 0.157 -1.607 0.1 -0.3 -1.8
H -0.565 1.435 -0.469 -0.3 1.6 0.1
H -2.600 -2.920 -0.380 1.3 0.5 0.2
H -1.535 -2.377 -1.671 0.0 -0.2 -1.4
H -0.852 -2.948 -0.142 0.0 0.1 -0.1
H -0.924 -1.203 2.368 1.2 -0.2 0.6
H -2.687 -1.246 2.294 1.1 0.9 -0.8
H -1.843 0.301 2.396 0.5 -0.5 -0.3
H -3.272 0.250 -1.648 0.0 -0.3 -0.8
H -3.378 1.207 -0.171 -0.1 -0.5 0.4
H -4.185 -0.356 -0.270 -0.9 -0.4 0.2

**CS[C@@H](O)C(=O)CC(C)=O**

20
positions, forces
C 3.050 0.995 0.077 -0.1 0.7 -1.4
S 1.637 2.022 0.520 -0.8 -0.8 -0.7
C 0.401 1.337 -0.644 0.1 -0.1 0.9
O 0.801 1.377 -1.971 0.4 -1.1 -0.3
C 0.146 -0.088 -0.202 -0.3 1.3 1.1
O 0.602 -1.007 -0.851 0.8 -0.8 -1.3
C -0.704 -0.306 1.026 0.5 0.5 -0.1
C -2.141 -0.477 0.535 9.8 -4.6 -4.5
C -2.567 -1.875 0.198 153.6 -96.4 -139.7
O -2.855 0.489 0.398 -2.2 -1.0 -1.0
H 3.890 1.375 0.653 0.4 0.2 0.3
H 3.266 1.103 -0.983 0.1 0.3 1.4
H 2.888 -0.051 0.326 -0.2 -0.7 0.0
H -0.490 1.947 -0.488 1.1 -0.5 -0.6
H 1.062 0.472 -2.195 -1.1 1.3 0.6
H -0.354 -1.202 1.534 -0.7 -0.1 -0.3
H -0.658 0.559 1.681 -0.1 0.1 0.3
H -3.546 -1.867 -0.270 4.8 -3.1 -6.2
H -2.599 -2.470 1.112 7.4 -4.8 -4.5
H -1.753 -2.381 -0.525 -173.3 109.6 156.1

**COC(=O)C/C(=N\O)NC(C)=O**

22
positions, forces
C -1.095 2.836 -1.719 0.2 0.4 -2.4
O -0.142 1.770 -1.790 -0.7 -1.2 0.5
C -0.513 0.660 -1.144 0.5 1.9 -0.5
O -1.571 0.519 -0.589 -0.6 0.1 -0.2
C 0.559 -0.396 -1.252 -0.7 3.5 -0.7
C 0.340 -1.495 -0.268 -3.7 -18.9 23.1
N 0.083 -2.718 -0.548 -1.9 -1.8 -2.3
O 0.009 -2.934 -1.931 -0.3 -4.6 -4.0
N 0.404 -1.239 1.103 -110.1 -340.9 250.6
C 0.673 -0.049 1.730 -6.1 -18.1 22.6
C 0.575 -0.133 3.233 1.1 0.4 1.1
O 0.974 0.970 1.144 1.7 4.4 -9.3
H -1.252 3.123 -0.684 -0.6 0.1 1.9
H -0.657 3.653 -2.281 -0.4 -0.6 0.0
H -2.041 2.530 -2.157 0.9 -0.1 0.5
H 0.527 -0.818 -2.253 0.0 -0.9 -0.7
H 1.525 0.077 -1.100 0.8 0.0 0.8
H -0.208 -3.868 -1.973 0.8 3.4 0.2
H 0.100 -2.183 1.791 119.6 369.8 -281.2
H -0.404 -0.504 3.534 -0.2 1.1 -0.2
H 1.332 -0.813 3.623 -0.6 0.9 -0.6
H 0.733 0.856 3.646 0.5 1.1 0.7

**N#Cc1ccc(COC(=N)CCO)cc1**

27
positions, forces
N -0.344 -4.115 4.520 -0.1 -1.0 1.1
C -0.312 -3.530 3.522 0.2 0.5 -0.5
C -0.273 -2.802 2.286 -0.9 1.5 -1.7
C 0.902 -2.773 1.533 -0.2 -1.2 0.6
C 0.936 -2.063 0.341 -3.6 -0.1 2.3
C -0.197 -1.393 -0.112 -0.1 0.8 -2.2
C -0.176 -0.635 -1.409 -0.9 -2.8 -2.0
O -0.330 0.778 -1.194 3.1 2.9 1.2
C 0.785 1.453 -0.812 -4.9 -0.6 -1.1
N 1.898 0.855 -0.720 1.7 -1.3 -0.1
C 0.470 2.899 -0.562 -2.9 4.1 9.0
C -0.207 3.583 -1.750 -280.9 106.4 471.7
O -1.557 3.205 -1.912 -20.5 -5.0 3.9
C -1.368 -1.429 0.646 1.8 -1.7 2.3
C -1.412 -2.125 1.843 2.2 -1.0 -0.6
H 1.776 -3.299 1.888 0.5 0.7 0.4
H 1.849 -2.009 -0.233 1.8 0.1 -1.7
H -1.031 -0.905 -2.025 0.5 0.1 1.1
H 0.746 -0.821 -1.955 0.2 0.2 0.6
H 2.621 1.508 -0.440 0.2 0.2 0.4
H -0.193 2.974 0.302 2.8 -1.1 -2.3
H 1.400 3.415 -0.324 0.2 -0.4 0.5
H 0.291 3.418 -2.559 306.6 -107.7 -492.8
H -0.212 4.657 -1.581 -4.7 3.5 11.2
H -1.579 2.244 -1.921 -0.3 1.6 -0.7
H -2.248 -0.907 0.297 -1.0 1.0 -1.0
H -2.316 -2.157 2.433 -0.9 0.3 0.3

**Nc1ccc(CC(=O)/C=C/[N+](=O)[O-])cc1**

25
positions, forces
N 2.114 -3.570 0.545 4.8 2.7 -0.8
C 1.531 -2.316 0.715 -0.3 -3.7 -0.9
C 2.254 -1.151 0.450 -0.2 1.1 0.2
C 1.687 0.095 0.680 -2.2 -2.0 1.9
C 0.395 0.218 1.184 1.4 -0.8 0.6
C -0.244 1.566 1.411 -0.6 2.2 0.4
C -1.429 1.727 0.490 26.2 -4.5 10.4
O -2.568 1.833 0.891 1.1 0.4 -9.3
C -1.119 1.710 -0.974 381.7 -51.4 -123.8
C -2.096 1.882 -1.857 39.2 -6.4 -11.7
N -1.815 1.883 -3.286 15.3 -0.9 -3.9
O -2.787 2.008 -4.018 -4.0 0.6 -1.0
O -0.658 1.760 -3.661 -10.2 1.3 -8.2
C -0.324 -0.949 1.442 -0.1 -0.8 1.3
C 0.232 -2.199 1.217 0.2 3.9 -0.3
H 1.462 -4.322 0.404 -1.8 -1.1 -0.6
H 2.865 -3.597 -0.124 -2.5 0.0 1.6
H 3.263 -1.224 0.067 1.2 -0.3 -0.3
H 2.267 0.985 0.469 0.9 1.5 -0.1
H -0.598 1.684 2.433 0.2 -0.7 -0.2
H 0.480 2.356 1.196 -1.9 -1.4 -0.3
H 0.203 1.525 -1.412 -445.8 62.1 140.6
H -3.138 2.021 -1.624 -2.0 -0.4 4.2
H -1.334 -0.880 1.828 0.4 -0.1 -0.3
H -0.339 -3.092 1.433 -0.9 -1.2 0.5